# Proton affinities of CC(C)(F)CN (computed, gas phase, 298.15 K, ±1.8 kJ/mol)

ion formed: atom | proton affinity (kJ/mol)
- CC(C)(F)C[NH3+]: N | 911.9